Distorted molecules, calculated positions (Å) and forces (meV/Å, ±9). Atoms in the order of the SMILES, hydrogens last

O=C(/C=C(\O)CCl)CC(F)F

Energy above the relaxed shape: 3516 meV

atom x y z Fx Fy Fz
O1 -1.597 0.038 -0.689 2261 -4169 1235
C2 -0.550 -0.588 -0.216 2687 8784 -519
C3 0.720 0.348 0.010 -4509 3019 -3554
C4 0.654 1.711 -0.531 -1623 -4043 1998
O5 -0.514 2.169 -0.975 1765 1290 -577
C6 1.776 2.677 -0.526 -1051 1452 3306
Cl7 3.270 2.064 0.156 264 -179 137
C8 -0.285 -1.884 0.284 -8417 3667 2764
C9 -1.693 -2.358 0.758 5526 -1122 6879
F10 -1.857 -1.765 2.075 -559 -26 -2338
F11 -1.436 -3.656 1.160 -968 -95 -1050
H12 1.600 0.140 0.476 2052 -1375 1077
H13 -1.125 1.398 -1.037 -276 -404 368
H14 1.512 3.650 0.047 169 -1748 -770
H15 1.963 2.980 -1.475 615 784 -2949
H16 -0.206 -2.496 -0.395 1824 -6198 -7486
H17 0.341 -2.046 1.019 3206 -73 3531
H18 -2.523 -2.263 0.209 -2966 437 -2050

COCCC(=O)/N=C/c1ccccc1

Energy above the relaxed shape: 496 meV

atom x y z Fx Fy Fz
C1 -0.266 -1.716 -2.785 2553 777 -92
O2 -0.858 -0.456 -2.667 -596 501 121
C3 0.022 0.662 -2.887 314 -2329 2414
C4 -0.727 1.882 -2.576 -1371 237 1165
C5 -1.316 1.875 -1.148 231 900 -712
O6 -2.407 2.332 -0.880 350 -388 -171
N7 -0.389 1.465 -0.173 -1142 -1759 1215
C8 -0.870 0.539 0.628 2366 1636 -610
C9 -0.023 0.000 1.716 -1208 22 -173
C10 -0.604 -0.975 2.539 1997 565 468
C11 0.154 -1.499 3.612 -1010 696 -1031
C12 1.415 -1.061 3.859 2135 1084 -617
C13 2.003 -0.097 2.978 406 131 809
C14 1.276 0.482 1.949 -350 -1644 707
H15 0.599 -1.804 -2.062 -803 -54 -460
H16 0.191 -1.849 -3.787 -347 -47 273
H17 -0.966 -2.490 -2.598 -766 -416 168
H18 0.905 0.535 -2.190 -714 259 -748
H19 0.335 0.626 -3.875 831 94 -1951
H20 -1.566 2.053 -3.234 -106 -29 -307
H21 -0.049 2.700 -2.647 462 898 16
H22 -1.862 0.160 0.501 -611 -274 -71
H23 -1.599 -1.286 2.371 -834 -342 -166
H24 -0.290 -2.193 4.252 -638 -1072 866
H25 2.054 -1.428 4.679 -678 57 -451
H26 3.044 0.237 3.164 -828 -286 -139
H27 1.702 1.174 1.279 356 783 -524

C#CCC(=O)OC(=O)CSC

Energy above the relaxed shape: 2993 meV

atom x y z Fx Fy Fz
C1 1.984 1.639 -3.463 1963 1489 -8189
C2 1.861 1.487 -2.341 -2825 -1280 11057
C3 1.428 1.288 -0.825 12040 -7188 -5755
C4 1.184 -0.212 -0.537 -1272 -1686 -4363
O5 1.026 -1.155 -1.366 1062 3649 3101
O6 0.988 -0.356 0.772 1133 1254 69
C7 0.260 -1.356 1.213 357 -3922 5934
O8 0.634 -1.914 2.302 -1513 2052 -4201
C9 -1.016 -1.688 0.543 -2169 -3086 -1635
S10 -2.078 -0.202 0.126 871 -850 1027
C11 -2.303 0.434 1.891 378 -1392 -2601
H12 2.381 1.886 -4.430 -519 -282 235
H13 2.315 1.595 -0.173 -914 -525 -893
H14 0.754 1.780 -0.510 -9427 6492 3435
H15 -0.749 -2.348 -0.430 -699 2015 1876
H16 -1.690 -2.481 1.140 1840 2069 -774
H17 -2.917 1.267 1.700 -681 1041 445
H18 -2.719 -0.345 2.465 -945 -687 642
H19 -1.347 0.631 2.263 1318 838 595

CC(=O)O[C@@H](C=O)CCF

Energy above the relaxed shape: 449 meV

atom x y z Fx Fy Fz
C1 -0.148 2.601 1.523 2084 -2557 -877
C2 -0.801 1.376 0.900 5042 1940 -150
O3 -1.909 1.106 0.929 -5913 -1280 455
O4 0.105 0.624 0.232 619 -474 -374
C5 -0.455 -0.488 -0.487 19 0 1493
C6 -1.248 -0.024 -1.656 -1002 1433 -2053
O7 -1.284 1.133 -2.085 185 -2109 1023
C8 0.711 -1.339 -0.941 -617 -1048 -370
C9 1.424 -2.000 0.209 683 -252 -1461
F10 0.584 -2.842 0.853 -871 -611 728
H11 0.705 2.219 2.131 -777 447 -14
H12 -0.859 3.138 2.050 -1045 1095 964
H13 0.345 3.131 0.723 -169 515 -233
H14 -1.100 -1.083 0.214 374 500 -744
H15 -1.807 -0.840 -2.222 512 644 645
H16 0.325 -2.162 -1.578 136 522 142
H17 1.398 -0.750 -1.523 292 256 -211
H18 1.789 -1.269 0.872 429 780 1031
H19 2.252 -2.608 -0.166 20 202 7

C=C[C@@H](OC(=O)CCN)SC

Energy above the relaxed shape: 4016 meV

atom x y z Fx Fy Fz
C1 1.921 -2.247 0.926 -6805 4601 -7007
C2 1.562 -2.135 -0.392 1076 614 1729
C3 0.485 -1.266 -0.928 -2603 -2906 1409
O4 -0.235 -0.743 0.212 -1509 663 -1564
C5 -1.777 -0.468 -0.144 8663 5743 13762
O6 -2.136 -0.871 -1.062 -6294 -5263 -12500
C7 -2.218 0.453 1.012 3527 -2250 2316
C8 -1.324 1.719 1.156 -3168 747 16
N9 -1.250 2.407 -0.116 -1855 1199 -476
S10 1.034 -0.163 -2.165 699 1755 1120
C11 2.100 0.798 -0.964 -3625 4860 -3461
H12 1.343 -1.737 1.571 -1605 1450 2407
H13 2.610 -2.792 1.147 7837 -6080 2827
H14 2.123 -2.532 -1.210 549 -728 -100
H15 -0.183 -2.031 -1.475 564 1261 516
H16 -3.199 0.651 0.897 -3290 1185 -686
H17 -2.192 -0.139 2.013 237 594 -1728
H18 -0.387 1.593 1.547 2469 -1250 441
H19 -1.748 2.372 2.032 31 -777 -1963
H20 -2.256 2.573 -0.446 2362 -345 160
H21 -0.659 1.979 -0.845 -726 4 752
H22 2.527 1.663 -1.625 -990 -1219 1411
H23 1.642 1.171 -0.031 -397 -130 -882
H24 2.870 0.282 -0.718 4857 -3727 1501

C=CCc1cccc(/C=C\F)c1

Energy above the relaxed shape: 8044 meV

atom x y z Fx Fy Fz
C1 -1.780 -2.590 -0.643 -5078 12343 12694
C2 -2.221 -2.157 0.663 3727 1971 -6602
C3 -1.967 -0.778 1.089 -181 1175 7705
C4 -0.927 0.139 0.618 -6750 1412 -4003
C5 -1.548 1.064 -0.289 265 2498 -1490
C6 -0.644 1.817 -1.066 2344 -1137 424
C7 0.740 1.592 -0.983 -2712 -2837 4964
C8 1.285 0.720 0.100 977 6286 -7372
C9 2.633 0.543 0.294 7934 -1020 166
C10 3.905 1.033 -0.288 -3061 -206 377
F11 3.880 2.055 -1.271 -38 -1714 1630
C12 0.383 0.008 0.631 -565 -6951 6772
H13 -1.869 -3.401 -0.848 -2561 -16915 -4647
H14 -1.078 -2.119 -0.997 6807 5223 -4019
H15 -2.940 -2.554 1.206 -3024 -2607 2188
H16 -1.437 -0.754 2.465 -1407 -961 -2871
H17 -2.957 -0.210 1.532 2226 -1279 -1785
H18 -2.636 1.444 -0.581 1933 -1866 1612
H19 -0.845 2.548 -1.798 -1143 621 -637
H20 1.376 2.132 -1.490 3163 2762 -2812
H21 2.828 -0.293 1.046 170 1219 -961
H22 4.997 0.694 -0.097 -2433 538 -98
H23 0.740 -0.837 1.367 -592 1448 -1231